# Tautomeric equilibria (computed, isolated molecules, 298.15 K, machine-learned potential, ±0.4 kcal/mol)

| tautomer A | tautomer B | ΔH (A to B) (kcal/mol) | ΔG (A to B) (kcal/mol) |
| --- | --- | --- | --- |
| CC(=O)N=CCCS | CC(=O)NC=CCS | -6.3 | -6.8 |
| C=C(O)N=CCCS | CC(=O)NC=CCS | -21.1 | -22.4 |
| C=C(O)NC=CCS | CC(=O)NC=CCS | -25.3 | -25.5 |
| CC(O)=NC=CCS | CC(=O)NC=CCS | -12.8 | -13.8 |
| C=C(O)OC=CCS | CC(=O)OC=CCS | -25.7 | -26.3 |
| N=C(O)C=CCS | NC(=O)C=CCS | -10.6 | -11.8 |
| OC(O)=CC=CCS | O=C(O)CC=CCS | -20.1 | -19.8 |
| O=CCCS | OC=CCS | 7.8 | 7.9 |
| S=CCCS | SC=CCS | -2.0 | -2.5 |
| O=CCC[SiH3] | OC=CC[SiH3] | 7.8 | 8.0 |
| [SiH3]CCC=S | [SiH3]CC=CS | -3.2 | -3.3 |